A distorted molecule: calculated positions (Å), displacements from the relaxed shape (Å), forces (eV/Å, ±0.009) and work on the way back, half of force times distance (eV); atoms in the order of the SMILES, hydrogens last

N#Cc1ccc(CC(=C=O)C2CC2)cc1:

26
positions, displacements, forces, work
N 1.893 1.950 -4.852 -0.002 0.041 -0.056 -0.237 -0.180 0.406 0.015
C 1.385 1.398 -3.964 0.001 0.073 -0.028 -0.408 -0.649 0.974 0.038
C 0.753 0.665 -2.822 0.001 0.062 0.048 0.101 -1.274 -2.313 0.095
C -0.654 0.859 -2.616 -0.090 -0.034 -0.099 0.858 0.622 1.910 0.144
C -1.188 0.182 -1.434 -0.021 -0.008 0.048 3.035 -0.984 -2.176 0.080
C -0.407 -0.879 -0.734 0.066 -0.080 0.057 -2.148 3.684 -2.431 0.288
C -1.178 -1.490 0.374 -0.066 0.040 0.009 0.845 -3.926 1.252 0.101
C -0.569 -1.166 1.780 -0.016 -0.089 0.085 -3.815 4.028 -2.753 0.266
C 0.150 -1.966 2.482 0.030 -0.044 0.035 -6.073 6.433 -5.720 0.333
O 0.754 -2.604 3.098 0.020 0.059 -0.007 7.036 -7.458 6.988 0.174
C -0.922 0.362 2.180 -0.153 0.049 0.004 4.128 -3.845 0.030 0.410
C 0.022 1.357 1.643 -0.074 -0.074 -0.006 1.178 1.389 -2.143 0.089
C 0.232 0.939 3.061 -0.008 -0.038 -0.010 0.381 -1.953 -3.196 -0.052
C 0.898 -1.103 -1.176 0.053 -0.023 -0.022 0.323 -1.498 0.911 -0.016
C 1.474 -0.478 -2.290 0.015 -0.088 -0.103 -5.325 2.979 2.215 0.285
H -1.160 1.714 -3.230 -0.056 0.051 -0.181 0.721 -1.882 1.495 0.203
H -2.179 0.402 -1.163 0.010 -0.015 0.042 -1.083 0.008 0.490 -0.005
H -1.150 -2.665 0.261 -0.187 -0.061 0.015 0.149 1.971 0.056 0.074
H -2.272 -1.314 0.261 -0.082 0.039 -0.090 0.892 0.452 0.475 0.049
H -1.926 0.645 2.291 -0.121 0.075 -0.072 -1.099 0.000 0.580 -0.046
H 0.783 1.088 0.847 -0.094 -0.073 -0.108 -1.041 -0.014 1.262 0.019
H -0.365 2.373 1.413 0.011 -0.012 -0.053 0.163 -0.754 0.480 0.007
H -0.181 1.547 3.709 -0.045 -0.070 -0.146 -1.154 3.084 3.451 0.334
H 1.164 0.425 3.315 0.039 0.010 -0.015 -0.823 -0.210 -0.044 0.017
H 1.492 -1.843 -0.572 0.097 -0.003 0.044 -0.520 0.640 -0.941 0.047
H 2.414 -0.679 -2.520 -0.065 -0.068 -0.052 3.915 -0.663 -1.260 0.072

Sum of the work: 3.020 eV. Energy above the relaxed shape: 3.007 eV